# Calculated conformers (gas phase, atoms numbered as in the SMILES, hydrogens last, machine-learned potential, ±0.4 kJ/mol)

## BrC/N=C/Cc1ccccc1

conformer,shape,relative energy (kJ/mol)
1,Br1-C2-N3-C4 -110°; N3-C4-C5-C6 -113°; C4-C5-C6-C7 -120°,0.00
2,Br1-C2-N3-C4 -113°; N3-C4-C5-C6 -116°; C4-C5-C6-C7 -122°,0.11
3,Br1-C2-N3-C4 -113°; N3-C4-C5-C6 117°; C4-C5-C6-C7 -71°,1.30
4,Br1-C2-N3-C4 -109°; N3-C4-C5-C6 120°; C4-C5-C6-C7 -76°,1.41
5,Br1-C2-N3-C4 -109°; N3-C4-C5-C6 3°; C4-C5-C6-C7 108°,7.27

## BrC/N=C\Cc1ccccc1

conformer,shape,relative energy (kJ/mol)
1,Br1-C2-N3-C4 -82°; N3-C4-C5-C6 135°; C4-C5-C6-C7 -79°,0.00
2,Br1-C2-N3-C4 -82°; N3-C4-C5-C6 137°; C4-C5-C6-C7 -88°,0.25
3,Br1-C2-N3-C4 -73°; N3-C4-C5-C6 -142°; C4-C5-C6-C7 76°,1.07

## BrC/N=C\c1cccs1

conformer,shape,relative energy (kJ/mol)
1,Br1-C2-N3-C4 86°; N3-C4-C5-C6 173°,0.00
2,Br1-C2-N3-C4 93°; N3-C4-C5-C6 -24°,0.13
3,Br1-C2-N3-C4 -159°; N3-C4-C5-C6 -20°,6.78

## C#C/C=N/CC(C)C

conformer,shape,relative energy (kJ/mol)
1,C3-N4-C5-C6 122°; N4-C5-C6-C7 61°,0.00
2,C3-N4-C5-C6 123°; N4-C5-C6-C7 -62°,0.37
3,C3-N4-C5-C6 -179°; N4-C5-C6-C7 62°,7.33